Isomers, computed (gas phase, 298.15 K)

C4H6ClNO2S (±0.4 kcal/mol)

isomer	ΔH relative to the lowest isomer listed (kcal/mol)
C#CCNS(=O)(=O)CCl	53.4
CS(=O)(=O)/C=C/C=N/Cl	52.4
C#CCS(=O)(=O)NCCl	48.2
C[S@@](=O)[C@@H]1C(=O)N[C@H]1Cl	24.7
CS(=O)(=O)C[C@@H](Cl)C#N	19.0
NC(=O)COC(=S)CCl	0.7
NC(=O)CC(=S)OCCl	0.0

C11H12ClNO2 (±0.7 kcal/mol)

isomer	ΔH relative to the lowest isomer listed (kcal/mol)
CO[C@@](O)(CCCl)c1ccc(C#N)cc1	5.2
CO[C@@](O)(CCC#N)c1ccc(Cl)cc1	4.5
CO[C@@](O)(CC#N)Cc1ccc(Cl)cc1	4.1
N#CC[C@@H](O)[C@H](O)Cc1ccc(Cl)cc1	0.0

C10H9FO3 (±0.6 kcal/mol)

isomer	ΔH relative to the lowest isomer listed (kcal/mol)
O=C(CF)OC(=O)Cc1ccccc1	11.8
O=C(O)CCC(=O)c1ccc(F)cc1	0.0

C9H10O4 (±0.2 kcal/mol)

isomer	ΔH relative to the lowest isomer listed (kcal/mol)
C#CCCC(=O)/C=C(/O)CC(=O)O	5.9
C#CCCC(=O)/C=C(\O)CC(=O)O	0.0

C6H9NO4S (±0.2 kcal/mol)

isomer	ΔH relative to the lowest isomer listed (kcal/mol)
CS(=O)(=O)/C=C\[C@@H]1C[C@@H]1[N+](=O)[O-]	2.9
CS(=O)(=O)/C=C\[C@@H]1C[C@H]1[N+](=O)[O-]	2.6
CS(=O)(=O)/C=C/[C@@H]1C[C@@H]1[N+](=O)[O-]	1.9
CS(=O)(=O)/C=C/[C@@H]1C[C@H]1[N+](=O)[O-]	0.0

C7H9NO5 (±0.2 kcal/mol)

isomer	ΔH relative to the lowest isomer listed (kcal/mol)
CC(=O)/C=N\OC(=O)CCC(=O)O	4.3
CC(=O)/C=N/OC(=O)CCC(=O)O	0.0

C11H12O4 (±0.2 kcal/mol)

isomer	ΔH relative to the lowest isomer listed (kcal/mol)
CC(=O)C[C@@H](O)/C=C\C(=O)c1ccco1	0.5
CC(=O)C[C@@H](O)/C=C/C(=O)c1ccco1	0.0

C7H7ClO2 (±0.2 kcal/mol)

isomer	ΔH relative to the lowest isomer listed (kcal/mol)
C=C/C=C(\C=O)C(=O)CCl	1.7
C=C/C=C(/C=O)C(=O)CCl	0.0